**Calculated proton affinities of NCc1cccc(C(=O)O)c1S (isolated molecules, 298.15 K, ±2 kJ/mol)**

| ion formed | atom | proton affinity (kJ/mol) |
| --- | --- | --- |
| [NH3+]Cc1cccc(C(=O)O)c1S | N | 937 |